Distorted molecules: computed positions (nm), relaxed positions (nm), forces (kJ/mol/nm, ±9) and work on the way back, half of force times distance (kJ/mol); atoms in the order of the SMILES, hydrogens last

**C[Si](C)(C)CC(O)(O)C#N**

atom x y z x0 y0 z0 Fx Fy Fz work
C1 0.1098 -0.1444 0.1322 0.1098 -0.1444 0.1322 7 -7 -27 0.0
Si2 0.0585 0.0226 0.0681 0.0585 0.0226 0.0681 -80 7 105 0.0
C3 -0.0913 0.0836 0.1629 -0.0913 0.0836 0.1629 32 -7 1 0.0
C4 0.1980 0.1450 0.0882 0.1980 0.1450 0.0882 -7 -8 -46 0.0
C5 0.0230 0.0142 -0.1179 0.0230 0.0142 -0.1179 1255 -287 20 0.0
C6 -0.1005 -0.0519 -0.1623 -0.1112 -0.0432 -0.1597 -3829 2554 982 32.9
O7 -0.1264 -0.1665 -0.0941 -0.1264 -0.1665 -0.0941 657 -1105 366 0.0
O8 -0.2189 0.0424 -0.1331 -0.2189 0.0424 -0.1331 1125 -865 -734 0.0
C9 -0.1157 -0.0643 -0.3072 -0.1157 -0.0643 -0.3072 485 -428 -532 0.0
N10 -0.1153 -0.0838 -0.4210 -0.1153 -0.0838 -0.4210 -137 76 -71 0.0
H11 0.0284 -0.2161 0.1225 0.0284 -0.2161 0.1225 3 -8 2 0.0
H12 0.1384 -0.1385 0.2373 0.1384 -0.1385 0.2373 -3 8 -1 0.0
H13 0.1953 -0.1831 0.0764 0.1953 -0.1831 0.0764 0 -1 9 0.0
H14 -0.0648 0.0979 0.2678 -0.0648 0.0979 0.2678 15 -4 5 0.0
H15 -0.1733 0.0115 0.1606 -0.1733 0.0115 0.1606 8 16 -11 0.0
H16 -0.1274 0.1799 0.1260 -0.1274 0.1799 0.1260 -3 -17 -3 0.0
H17 0.2857 0.1141 0.0312 0.2857 0.1141 0.0312 14 4 -7 0.0
H18 0.1693 0.2445 0.0540 0.1693 0.2445 0.0540 -1 -4 4 0.0
H19 0.2277 0.1529 0.1928 0.2277 0.1529 0.1928 -13 -4 2 0.0
H20 0.0311 0.1139 -0.1618 0.0311 0.1139 -0.1618 -164 -123 -60 0.0
H21 0.1021 -0.0464 -0.1628 0.1021 -0.0464 -0.1628 443 152 115 0.0
H22 -0.2105 -0.2042 -0.1215 -0.2105 -0.2042 -0.1215 10 185 -137 0.0
H23 -0.2125 0.0683 -0.0407 -0.2125 0.0683 -0.0407 181 -130 17 0.0

Sum of the work: 32.9 kJ/mol. Energy above the relaxed shape: 36.0 kJ/mol

**CO[C@H]1C[C@@H]1/C=C\N**

atom x y z x0 y0 z0 Fx Fy Fz work
C1 0.2520 0.1440 0.0207 0.2453 0.1451 0.0278 -4558 1524 3829 29.7
O2 0.1518 0.0466 0.0820 0.1492 0.0531 0.0755 78 1256 -3362 14.9
C3 0.0475 0.0185 -0.0375 0.0549 0.0226 -0.0223 2702 3517 8728 83.5
C4 0.0865 -0.0872 -0.1043 0.0871 -0.0828 -0.1238 -6558 1438 -10942 107.9
C5 0.0014 -0.1199 -0.0055 -0.0109 -0.1107 -0.0116 -9528 2127 -1970 74.4
C6 -0.1568 -0.1258 -0.0370 -0.1560 -0.1233 -0.0395 1282 1558 3170 -1.5
C7 -0.2483 -0.0525 0.0376 -0.2483 -0.0498 0.0239 -2149 -9468 -9863 54.8
N8 -0.2151 0.0383 0.1078 -0.2213 0.0500 0.1169 -18625 9346 453 114.5
H9 0.3058 0.1753 0.1097 0.3151 0.1638 0.1089 863 -270 -468 5.8
H10 0.1890 0.2368 -0.0035 0.1982 0.2393 -0.0017 937 -1115 -189 2.7
H11 0.2986 0.1066 -0.0619 0.2991 0.1042 -0.0581 1495 -1026 -1788 -1.8
H12 0.0006 0.1092 -0.0554 -0.0064 0.1065 -0.0537 -1199 917 -672 2.4
H13 0.1661 -0.1239 -0.1185 0.1843 -0.1293 -0.1163 10811 -4261 -1286 108.5
H14 0.0415 -0.0652 -0.2354 0.0475 -0.0714 -0.2236 829 -1274 3403 26.5
H15 0.0235 -0.1766 0.0698 0.0300 -0.1727 0.0675 1838 -2352 4324 -3.6
H16 -0.2005 -0.1864 -0.1042 -0.1893 -0.1948 -0.1134 -750 -2268 -2273 15.8
H17 -0.3579 -0.0595 0.0064 -0.3531 -0.0613 -0.0003 1555 -97 503 2.1
H18 -0.1498 0.0415 0.1509 -0.1306 0.0448 0.1603 18268 693 10839 227.5
H19 -0.2990 0.0628 0.1835 -0.2947 0.0667 0.1835 2710 -249 -2437 5.3

Sum of the work: 869.4 kJ/mol. Energy above the relaxed shape: 855.9 kJ/mol

**C[Si](C)(C)[C@H]1CC[C@H]([N+](=O)[O-])C1=O**

atom x y z x0 y0 z0 Fx Fy Fz work
C1 -0.1505 -0.2295 -0.1514 -0.1471 -0.2162 -0.1409 -666 19823 -1328 123.7
Si2 -0.0622 -0.1494 -0.0023 -0.0615 -0.1464 0.0086 195 557 2780 16.1
C3 -0.1513 -0.1967 0.1711 -0.1468 -0.1989 0.1660 -368 479 -3787 8.3
C4 0.1187 -0.2017 0.0351 0.1182 -0.1970 0.0119 -3149 2524 -7977 99.3
C5 -0.0519 0.0411 -0.0051 -0.0674 0.0433 0.0005 -3076 -950 2411 29.5
C6 -0.0102 0.1223 0.1406 -0.0189 0.1158 0.1274 -1150 -4464 -1640 30.3
C7 0.0512 0.2407 0.0794 0.0551 0.2408 0.0773 922 106 -928 2.8
C8 0.1197 0.1853 -0.0443 0.1253 0.1889 -0.0465 187 2590 -2136 7.5
N9 0.1727 0.2925 -0.1458 0.1664 0.2924 -0.1448 -4605 2971 771 14.7
O10 0.0849 0.3954 -0.1722 0.0873 0.3826 -0.1677 3321 -3856 938 30.8
O11 0.2804 0.2788 -0.1935 0.2752 0.2783 -0.1981 724 6 -535 -0.7
C12 0.0222 0.0916 -0.1179 0.0207 0.0953 -0.1102 1333 2456 5933 26.4
O13 0.0125 0.0765 -0.2308 0.0136 0.0714 -0.2279 -460 -1093 -5571 -5.5
H14 -0.1315 -0.3105 -0.1456 -0.1399 -0.3250 -0.1426 3022 -17875 715 118.0
H15 -0.2479 -0.1856 -0.1420 -0.2530 -0.1898 -0.1412 -681 -609 -282 2.9
H16 -0.0941 -0.1759 -0.2385 -0.1025 -0.1770 -0.2322 -1175 -1136 1153 9.2
H17 -0.1415 -0.3021 0.1722 -0.1451 -0.3075 0.1758 -522 -1179 192 4.5
H18 -0.0915 -0.1617 0.2460 -0.0986 -0.1568 0.2542 1410 1158 1997 6.0
H19 -0.2526 -0.1580 0.1773 -0.2512 -0.1672 0.1665 -72 -323 131 0.7
H20 0.1133 -0.2986 0.0191 0.1270 -0.3054 0.0209 694 -4792 389 21.4
H21 0.1821 -0.1711 -0.0733 0.1691 -0.1675 -0.0800 -1840 -727 1996 4.0
H22 0.1847 -0.1553 0.0866 0.1718 -0.1530 0.0962 3565 2318 4594 1.7
H23 -0.1547 0.0766 -0.0168 -0.1700 0.0714 -0.0252 -213 -143 -401 3.7
H24 0.0524 0.0385 0.1869 0.0503 0.0531 0.1841 -84 1848 -154 13.8
H25 -0.0981 0.1364 0.2069 -0.1008 0.1412 0.1942 502 25 -700 3.8
H26 -0.0188 0.3160 0.0469 -0.0159 0.3177 0.0469 -314 186 144 -0.3
H27 0.1226 0.2788 0.1460 0.1236 0.2829 0.1506 974 1137 702 4.4
H28 0.2067 0.1323 -0.0235 0.2150 0.1317 -0.0236 1526 -1039 596 6.6

Sum of the work: 583.7 kJ/mol. Energy above the relaxed shape: 586.6 kJ/mol